Computed conformers (gas phase, atoms numbered as in the SMILES, hydrogens last, ±0.4 kJ/mol)

C=C(/C=C\c1ccc(C#N)cc1)COC

{"conformer": "1", "shape": "C1-C2-C3-C4 -57°; C3-C4-C5-C6 -42°; C1-C2-C13-O14 119°; C2-C13-O14-C15 176°", "energy_above_the_lowest_kj_per_mol": 0.0}
{"conformer": "2", "shape": "C1-C2-C3-C4 170°; C3-C4-C5-C6 -61°; C1-C2-C13-O14 125°; C2-C13-O14-C15 172°", "energy_above_the_lowest_kj_per_mol": 0.0}
{"conformer": "3", "shape": "C1-C2-C3-C4 -180°; C3-C4-C5-C6 91°; C1-C2-C13-O14 0°; C2-C13-O14-C15 -180°", "energy_above_the_lowest_kj_per_mol": 2.6}
{"conformer": "4", "shape": "C1-C2-C3-C4 160°; C3-C4-C5-C6 132°; C1-C2-C13-O14 133°; C2-C13-O14-C15 -65°", "energy_above_the_lowest_kj_per_mol": 3.3}
{"conformer": "5", "shape": "C1-C2-C3-C4 -48°; C3-C4-C5-C6 -40°; C1-C2-C13-O14 -1°; C2-C13-O14-C15 179°", "energy_above_the_lowest_kj_per_mol": 3.6}

CSc1cnc(NC(=O)N[C@@H]2CCCc3n[nH]nc3S2)nc1

{"conformer": "1", "shape": "C1-S2-C3-C4 -3°; N5-C6-N7-C8 -11°; C6-N7-C8-O9 -167°; N7-C8-N10-C11 -165°; C8-N10-C11-C12 -145°; hydrogen bond N10-H···N5 1.87 Å", "energy_above_the_lowest_kj_per_mol": 0.0}
{"conformer": "2", "shape": "C1-S2-C3-C4 89°; N5-C6-N7-C8 -5°; C6-N7-C8-O9 -174°; N7-C8-N10-C11 -173°; C8-N10-C11-C12 -147°; hydrogen bond N10-H···N5 1.93 Å", "energy_above_the_lowest_kj_per_mol": 6.0}
{"conformer": "3", "shape": "C1-S2-C3-C4 87°; N5-C6-N7-C8 180°; C6-N7-C8-O9 -179°; N7-C8-N10-C11 -175°; C8-N10-C11-C12 -146°; hydrogen bond N10-H···N21 1.93 Å", "energy_above_the_lowest_kj_per_mol": 6.4}
{"conformer": "4", "shape": "C1-S2-C3-C4 84°; N5-C6-N7-C8 176°; C6-N7-C8-O9 -173°; N7-C8-N10-C11 -171°; C8-N10-C11-C12 -160°; hydrogen bond N10-H···N21 1.91 Å", "energy_above_the_lowest_kj_per_mol": 8.6}
{"conformer": "5", "shape": "C1-S2-C3-C4 -94°; N5-C6-N7-C8 0°; C6-N7-C8-O9 -179°; N7-C8-N10-C11 -179°; C8-N10-C11-C12 -83°; hydrogen bond N10-H···N5 1.94 Å", "energy_above_the_lowest_kj_per_mol": 11.0}

C=C[C@@H](OC)O/C=C/C(C)(C)C

{"conformer": "1", "shape": "C1-C2-C3-O4 8°; C2-C3-O4-C5 -173°; C2-C3-O6-C7 -62°; C3-O6-C7-C8 176°; C7-C8-C9-C10 -1°", "energy_above_the_lowest_kj_per_mol": 0.0}
{"conformer": "2", "shape": "C1-C2-C3-O4 -141°; C2-C3-O4-C5 -172°; C2-C3-O6-C7 -67°; C3-O6-C7-C8 176°; C7-C8-C9-C10 119°", "energy_above_the_lowest_kj_per_mol": 1.1}
{"conformer": "3", "shape": "C1-C2-C3-O4 -133°; C2-C3-O4-C5 67°; C2-C3-O6-C7 166°; C3-O6-C7-C8 9°; C7-C8-C9-C10 120°", "energy_above_the_lowest_kj_per_mol": 1.2}
{"conformer": "4", "shape": "C1-C2-C3-O4 -132°; C2-C3-O4-C5 62°; C2-C3-O6-C7 171°; C3-O6-C7-C8 169°; C7-C8-C9-C10 122°", "energy_above_the_lowest_kj_per_mol": 1.8}
{"conformer": "5", "shape": "C1-C2-C3-O4 21°; C2-C3-O4-C5 74°; C2-C3-O6-C7 166°; C3-O6-C7-C8 8°; C7-C8-C9-C10 -122°", "energy_above_the_lowest_kj_per_mol": 2.9}

FC(F)(F)O/C(=C/c1ccncc1)C1CC1

{"conformer": "1", "shape": "F1-C2-O5-C6 -168°; C2-O5-C6-C7 -64°; C6-C7-C8-C9 -43°; O5-C6-C14-C15 26°", "energy_above_the_lowest_kj_per_mol": 0.0}
{"conformer": "2", "shape": "F1-C2-O5-C6 55°; C2-O5-C6-C7 12°; C6-C7-C8-C9 39°; O5-C6-C14-C15 -135°", "energy_above_the_lowest_kj_per_mol": 4.6}
{"conformer": "3", "shape": "F1-C2-O5-C6 42°; C2-O5-C6-C7 -131°; C6-C7-C8-C9 -36°; O5-C6-C14-C15 60°", "energy_above_the_lowest_kj_per_mol": 5.0}
{"conformer": "4", "shape": "F1-C2-O5-C6 -77°; C2-O5-C6-C7 -122°; C6-C7-C8-C9 41°; O5-C6-C14-C15 -154°", "energy_above_the_lowest_kj_per_mol": 7.4}

FC(F)(F)O/C(=C\c1ccncc1)C1CC1

{"conformer": "1", "shape": "F1-C2-O5-C6 75°; C2-O5-C6-C7 128°; C6-C7-C8-C9 12°; O5-C6-C14-C15 95°", "energy_above_the_lowest_kj_per_mol": 0.0}
{"conformer": "2", "shape": "F1-C2-O5-C6 -45°; C2-O5-C6-C7 139°; C6-C7-C8-C9 -171°; O5-C6-C14-C15 -74°", "energy_above_the_lowest_kj_per_mol": 1.6}

CC(=O)N[C@@H]1C=C(c2ccc([N+](=O)[O-])cc2)C1

{"conformer": "1", "shape": "C1-C2-N4-C5 -178°; C2-N4-C5-C6 -164°; C6-C7-C8-C9 1°; C10-C11-N12-O13 -1°", "energy_above_the_lowest_kj_per_mol": 0.0}
{"conformer": "2", "shape": "C1-C2-N4-C5 -177°; C2-N4-C5-C6 -172°; C6-C7-C8-C9 179°; C10-C11-N12-O13 179°", "energy_above_the_lowest_kj_per_mol": 0.1}
{"conformer": "3", "shape": "C1-C2-N4-C5 -179°; C2-N4-C5-C6 -164°; C6-C7-C8-C9 -179°; C10-C11-N12-O13 -2°", "energy_above_the_lowest_kj_per_mol": 0.1}
{"conformer": "4", "shape": "C1-C2-N4-C5 -177°; C2-N4-C5-C6 51°; C6-C7-C8-C9 -176°; C10-C11-N12-O13 180°", "energy_above_the_lowest_kj_per_mol": 6.4}
{"conformer": "5", "shape": "C1-C2-N4-C5 13°; C2-N4-C5-C6 -178°; C6-C7-C8-C9 178°; C10-C11-N12-O13 179°", "energy_above_the_lowest_kj_per_mol": 9.7}